**Enthalpies of homolysis of OCCl, calculated (gas phase, 298.15 K, ±0.016 eV)**

bond: radicals formed | enthalpy of homolysis (eV)
- C-Cl: [CH2]O + chlorine atom, [Cl] | 3.608
- C-O: hydroxyl radical, [OH] + [CH2]Cl | 4.101
- C-H: O[CH]Cl + hydrogen atom, [H] | 4.139
- O-H: [O]CCl + hydrogen atom, [H] | 4.560